Computed forces (±9 kJ/mol/nm), one bond to hydrogen stretched or pressed. Atoms in the order of the SMILES, hydrogens last

molecule,bond,relaxed length (nm),length (nm),"force on H, away from its neighbour (kJ/mol/nm)",energy above the relaxed shape (kJ/mol)
CC(C)(C)[C@@H]1CC[C@@H](C=O)CC1,C7–H26,0.1094,0.1421,-4190,93.4
CS(=O)(=O)[C@H](CCC(=O)O)C(=O)O,O13–H23,0.0975,0.0896,4522,16.1